Computed tautomers (gas phase, 298.15 K, ±0.016 to 0.03 eV)

| tautomer A | tautomer B | ΔH (A to B) (eV) | ΔG (A to B) (eV) |
| --- | --- | --- | --- |
| C=C(O)CC(=Cc1ccc(Cl)cc1)NO | CC(=O)CC(Cc1ccc(Cl)cc1)=NO | -1.046 | -1.066 |
| C=C(O)C=C(Cc1ccc(Cl)cc1)NO | CC(=O)CC(Cc1ccc(Cl)cc1)=NO | -0.999 | -1.023 |
| C=C(O)CC(Cc1ccc(Cl)cc1)N=O | CC(=O)CC(Cc1ccc(Cl)cc1)=NO | -1.291 | -1.284 |
| CC(=O)C=C(Cc1ccc(Cl)cc1)NO | CC(=O)CC(Cc1ccc(Cl)cc1)=NO | -0.318 | -0.314 |
| CC(O)=CC(S)=NO | CC(=O)CC(S)=NO | -0.303 | -0.334 |
| C=C(O)CC(=S)NO | CC(=O)CC(S)=NO | -0.464 | -0.515 |
| CC(=O)C=C(S)NO | CC(=O)CC(S)=NO | -0.412 | -0.428 |
| CC(=O)CC(=S)NO | CC(=O)CC(S)=NO | 0.082 | 0.059 |
| CC(=O)OC(CC=C(C)O)N=O | CC(=O)CCC(=NO)OC(C)=O | -1.075 | -1.079 |
| C=C(O)CCC(=NO)OC(=C)O | CC(=O)CCC(=NO)OC(C)=O | -1.600 | -1.626 |
| C=C(O)OC(CCC(C)=O)=NO | CC(=O)CCC(=NO)OC(C)=O | -1.062 | -1.092 |
| C=C(O)OC(CC=C(C)O)=NO | CC(=O)CCC(=NO)OC(C)=O | -1.480 | -1.513 |
| CC(=O)CCC(Cc1ccccc1)N=O | CC(=O)CCC(Cc1ccccc1)=NO | -0.806 | -0.744 |
| CC(O)=CCC(Cc1ccccc1)=NO | CC(=O)CCC(Cc1ccccc1)=NO | -0.379 | -0.380 |
| CC(O)=CCC(Cc1ccccc1)N=O | CC(=O)CCC(Cc1ccccc1)=NO | -1.238 | -1.213 |
| C=C(O)CCC(Cc1ccccc1)=NO | CC(=O)CCC(Cc1ccccc1)=NO | -0.557 | -0.540 |
| CC(O)=CCCN=O | CC(=O)CCC=NO | -1.099 | -1.117 |
| CC(=O)CCCN=O | CC(=O)CCC=NO | -0.683 | -0.664 |
| C=C(O)CCCN=O | CC(=O)CCC=NO | -1.198 | -1.201 |
| C=C(O)CCC=NO | CC(=O)CCC=NO | -0.502 | -0.546 |
| CC(=O)NC(C)N=O | CC(=O)NC(C)=NO | -0.894 | -0.881 |
| C=C(O)N=C(C)NO | CC(=O)NC(C)=NO | -1.344 | -1.377 |
| C=C(O)NC(C)N=O | CC(=O)NC(C)=NO | -1.943 | -1.960 |
| CC(O)=NC(C)=NO | CC(=O)NC(C)=NO | -0.395 | -0.407 |
| C=C(O)NC(C[SiH3])=NO | CC(=O)NC(C[SiH3])=NO | -1.057 | -1.049 |
| CC(=O)N=C(C[SiH3])NO | CC(=O)NC(C[SiH3])=NO | -0.492 | -0.481 |
| CC(O)=NC(C[SiH3])=NO | CC(=O)NC(C[SiH3])=NO | -0.368 | -0.370 |
| C=C(O)NC(C[SiH3])N=O | CC(=O)NC(C[SiH3])=NO | -1.982 | -1.969 |
| CC(=O)NCCN=O | CC(=O)NCC=NO | -0.616 | -0.625 |
| CC(O)=NCC=NO | CC(=O)NCC=NO | -0.541 | -0.617 |
| C=C(O)NCCN=O | CC(=O)NCC=NO | -1.748 | -1.772 |
| CC(O)=NCCN=O | CC(=O)NCC=NO | -1.209 | -1.219 |
| C=C(O)OC(C)=NO | CC(=O)OC(C)=NO | -1.002 | -1.018 |
| C=C(O)OC(C)N=O | CC(=O)OC(C)=NO | -1.819 | -1.843 |
| CC(=O)OC(C)N=O | CC(=O)OC(C)=NO | -0.627 | -0.639 |
| CC(=O)OC(CCc1ccccc1)N=O | CC(=O)OC(CCc1ccccc1)=NO | -0.624 | -0.605 |
| C=C(O)OC(CCc1ccccc1)N=O | CC(=O)OC(CCc1ccccc1)=NO | -1.860 | -1.865 |
| C=C(O)OC(CCc1ccccc1)=NO | CC(=O)OC(CCc1ccccc1)=NO | -1.008 | -1.029 |
| C=C(O)OC(CS(C)(=O)=O)N=O | CC(=O)OC(CS(C)(=O)=O)=NO | -1.907 | -1.903 |
| CC(=O)OC(CS(C)(=O)=O)N=O | CC(=O)OC(CS(C)(=O)=O)=NO | -0.732 | -0.704 |
| C=C(O)OC(CS(C)(=O)=O)=NO | CC(=O)OC(CS(C)(=O)=O)=NO | -1.051 | -1.091 |
| CC(=O)OC(Cc1ccc(C(F)(F)F)cc1)N=O | CC(=O)OC(Cc1ccc(C(F)(F)F)cc1)=NO | -0.634 | -0.629 |
| C=C(O)OC(Cc1ccc(C(F)(F)F)cc1)N=O | CC(=O)OC(Cc1ccc(C(F)(F)F)cc1)=NO | -1.833 | -1.832 |
| C=C(O)OC(Cc1ccc(C(F)(F)F)cc1)=NO | CC(=O)OC(Cc1ccc(C(F)(F)F)cc1)=NO | -1.036 | -1.065 |